Calculated conformers (gas phase, atoms numbered as in the SMILES, hydrogens last, ±0.4 kJ/mol)

C#CC(=C)/C=C/C(=C)C

| conformer | shape | energy above the lowest (kJ/mol) |
| --- | --- | --- |
| 1 | C2-C3-C5-C6 0°; C5-C6-C7-C8 180° | 0.00 |
| 2 | C2-C3-C5-C6 -1°; C5-C6-C7-C8 -35° | 12.86 |
| 3 | C2-C3-C5-C6 -149°; C5-C6-C7-C8 -180° | 13.21 |
| 4 | C2-C3-C5-C6 -147°; C5-C6-C7-C8 36° | 26.00 |
| 5 | C2-C3-C5-C6 -149°; C5-C6-C7-C8 -36° | 27.27 |

C#CC(=C)/C=C\C(=O)O

| conformer | shape | energy above the lowest (kJ/mol) |
| --- | --- | --- |
| 1 | C2-C3-C5-C6 146°; C5-C6-C7-O8 14°; C6-C7-O9-H15 180° | 0.00 |
| 2 | C2-C3-C5-C6 -26°; C5-C6-C7-O8 -33°; C6-C7-O9-H15 177° | 1.57 |
| 3 | C2-C3-C5-C6 -24°; C5-C6-C7-O8 130°; C6-C7-O9-H15 179° | 2.56 |
| 4 | C2-C3-C5-C6 -134°; C5-C6-C7-O8 -155°; C6-C7-O9-H15 178° | 4.29 |
| 5 | C2-C3-C5-C6 0°; C5-C6-C7-O8 0°; C6-C7-O9-H15 -180° | 9.35 |

C#CC(=C)/C=C\C(=O)OC

| conformer | shape | energy above the lowest (kJ/mol) |
| --- | --- | --- |
| 1 | C2-C3-C5-C6 -22°; C5-C6-C7-O8 128°; C6-C7-O9-C10 177° | 0.00 |
| 2 | C2-C3-C5-C6 144°; C5-C6-C7-O8 17°; C6-C7-O9-C10 -180° | 0.96 |
| 3 | C2-C3-C5-C6 -27°; C5-C6-C7-O8 -36°; C6-C7-O9-C10 177° | 2.56 |
| 4 | C2-C3-C5-C6 137°; C5-C6-C7-O8 130°; C6-C7-O9-C10 178° | 4.46 |

C#CC(=C)/C=C/C(C)(C)C

| conformer | shape | energy above the lowest (kJ/mol) |
| --- | --- | --- |
| 1 | C2-C3-C5-C6 0°; C5-C6-C7-C8 0° | 0.00 |
| 2 | C2-C3-C5-C6 -143°; C5-C6-C7-C8 -120° | 12.78 |

C#CC(=C)/C=C\C(C)(C)C

| conformer | shape | energy above the lowest (kJ/mol) |
| --- | --- | --- |
| 1 | C2-C3-C5-C6 118°; C5-C6-C7-C8 -139° | 0.00 |
| 2 | C2-C3-C5-C6 -62°; C5-C6-C7-C8 94° | 0.22 |
| 3 | C2-C3-C5-C6 108°; C5-C6-C7-C8 -129° | 0.28 |

C#CC(=C)/C=C/C(N)=O

| conformer | shape | energy above the lowest (kJ/mol) |
| --- | --- | --- |
| 1 | C2-C3-C5-C6 0°; C5-C6-C7-N8 -180°; C6-C7-N8-H15 179° | 0.00 |
| 2 | C2-C3-C5-C6 -2°; C5-C6-C7-N8 -23°; C6-C7-N8-H15 -172° | 8.15 |
| 3 | C2-C3-C5-C6 -146°; C5-C6-C7-N8 -179°; C6-C7-N8-H15 176° | 15.92 |
| 4 | C2-C3-C5-C6 147°; C5-C6-C7-N8 23°; C6-C7-N8-H15 172° | 19.97 |